# Effects of one substituent, computed (gas phase, 298.15 K, machine-learned potential, ±2 kJ/mol)

## Bond dissociation enthalpy

substituent	molecule	product	bond dissociation enthalpy (kJ/mol)
acetamido	CC(=O)NC1CCC=C1C(C)=O	CC(=O)NC1CC[C]=C1C(C)=O + [H]	471
phenyl	CC(=O)C1=CCCC1c1ccccc1	CC(=O)C1=[C]CCC1c1ccccc1 + [H]	473
4-chlorophenyl	CC(=O)C1=CCCC1c1ccc(Cl)cc1	CC(=O)C1=[C]CCC1c1ccc(Cl)cc1 + [H]	473
carbamoyl	CC(=O)C1=CCCC1C(N)=O	CC(=O)C1=[C]CCC1C(N)=O + [H]	473
isopropenyl	C=C(C)C1CCC=C1C(C)=O	C=C(C)C1CC[C]=C1C(C)=O + [H]	473
H	CC(=O)C1=CCCC1	CC(=O)C1=[C]CCC1 + [H]	474
chloro	CC(=O)C1=CCCC1Cl	CC(=O)C1=[C]CCC1Cl + [H]	476
bromo	CC(=O)C1=CCCC1Br	CC(=O)C1=[C]CCC1Br + [H]	476

substituent	molecule	product	bond dissociation enthalpy (kJ/mol)
cyclopropyl	Brc1cc2cccc(C3CC3)c2[nH]1	Brc1[c]c2cccc(C3CC3)c2[nH]1 + [H]	506
hydroxymethyl	OCc1cccc2cc(Br)[nH]c12	OCc1cccc2[c]c(Br)[nH]c12 + [H]	506
vinyl	C=Cc1cccc2cc(Br)[nH]c12	C=Cc1cccc2[c]c(Br)[nH]c12 + [H]	506
tert-butyl	CC(C)(C)c1cccc2cc(Br)[nH]c12	CC(C)(C)c1cccc2[c]c(Br)[nH]c12 + [H]	506
carbamoyl	NC(=O)c1cccc2cc(Br)[nH]c12	NC(=O)c1cccc2[c]c(Br)[nH]c12 + [H]	507
methylsulfonyl	CS(=O)(=O)c1cccc2cc(Br)[nH]c12	CS(=O)(=O)c1cccc2[c]c(Br)[nH]c12 + [H]	507
carboxy	O=C(O)c1cccc2cc(Br)[nH]c12	O=C(O)c1cccc2[c]c(Br)[nH]c12 + [H]	507
cyano	N#Cc1cccc2cc(Br)[nH]c12	N#Cc1cccc2[c]c(Br)[nH]c12 + [H]	508

## Deprotonation enthalpy

substituent	molecule	product	deprotonation enthalpy (kJ/mol)
4-pyridyl	CC(C)(C)C(O)(O)Cc1ccncc1	CC(C)(C)C([O-])(O)Cc1ccncc1	1471
4-fluorophenyl	CC(C)(C)C(O)(O)Cc1ccc(F)cc1	CC(C)(C)C([O-])(O)Cc1ccc(F)cc1	1481
2-furyl	CC(C)(C)C(O)(O)Cc1ccco1	CC(C)(C)C([O-])(O)Cc1ccco1	1493
methylthio	CSCC(O)(O)C(C)(C)C	CSCC([O-])(O)C(C)(C)C	1496
4-aminophenyl	CC(C)(C)C(O)(O)Cc1ccc(N)cc1	CC(C)(C)C([O-])(O)Cc1ccc(N)cc1	1500
H	CC(C)(C)C(C)(O)O	CC(C)(C)C(C)([O-])O	1511